Reaction thermochemistry, computed (gas phase, 298.15 K, ±0.03 eV):

reaction	type	reaction enthalpy (eV)	Gibbs energy of reaction (eV)	log10 K
Cc1csc(S)n1 + fluoroform, FC(F)F = FC(F)(F)c1csc(S)n1 + methane, C	reverse of the exchange of groups with methane	-0.076	0.008	-0.1
FC(F)(F)c1nc(S)sc1Cl + hydrogen chloride, Cl = FC(F)(F)c1csc(S)n1 + chlorine, ClCl	reverse of the chlorination of the aromatic ring	0.908	0.886	-15.0
CS(=O)C1CC1C=O = CS(=O)C1=CC1C=O + hydrogen, [H][H]	reverse of the hydrogenation of the C=C bond	2.492	2.076	-35.1
CS(=O)C1=CC1C(O)O = CS(=O)C1=CC1C=O + water, O	reverse of the hydration of the carbonyl group	0.398	-0.148	2.5